Bonds broken and formed, calculated (isolated molecules, 298.15 K, bond dissociation enthalpies in kJ/mol, machine-learned potential, ±2 kJ/mol)

c1cnc(C2CO2)nc1 + BrBr → Brc1ncccn1 + BrC1CO1; broken C-C in c1cnc(C2CO2)nc1 448, Br-Br in BrBr 192; formed C-Br in Brc1ncccn1 325, C-Br in BrC1CO1 311; ΔH 640 - 636 = 4 kJ/mol